Enthalpies of isomers (computed, isolated molecules, 298.15 K)

C12H16N3O6PS2 (±0.015 eV):

isomer	enthalpy above the lowest of these (eV)
C[P@](CCS(C)(=O)=O)[C@H](NC(=O)Oc1cocc1O)c1csnn1	0.000
C[P@](CCS(C)(=O)=O)[C@@H](NC(=O)Oc1cocc1O)c1csnn1	0.106

C5H5F3O2 (±0.009 eV):

isomer	enthalpy above the lowest of these (eV)
CC(=O)[C@H]1O[C@@H]1C(F)(F)F	0.000
CC(=O)[C@H]1O[C@H]1C(F)(F)F	0.096

C8H11NOS (±0.02 eV):

isomer	enthalpy above the lowest of these (eV)
CCc1ncccc1[S@](C)=O	0.522
C=C(C)c1ccc([S@](C)=O)[nH]1	1.003
C[S@](=O)c1ccc(C2CC2)[nH]1	1.520
CN(C)c1ccc([C@H]2CO2)s1	1.717
CC(=O)Cc1ccc(CN)s1	0.000

C8H14FNS3 (±0.01 eV):

isomer	enthalpy above the lowest of these (eV)
CN[C@H]1CCS[C@@]2(S)S[C@H](F)C[C@H]12	0.098
CN[C@H]1CCS[C@]2(S)S[C@@H](F)C[C@@H]12	0.181
CN[C@H]1CCS[C@]2(S)S[C@@H](F)C[C@H]12	0.000
CN[C@H]1CCS[C@]2(S)S[C@H](F)C[C@H]12	0.067

C11H10F3NO2 (±0.012 eV):

isomer	enthalpy above the lowest of these (eV)
N[C@H]1C(=O)OC[C@@H]1c1ccc(C(F)(F)F)cc1	0.000
N[C@H]1C(=O)OC[C@H]1c1ccc(C(F)(F)F)cc1	0.008

C5H9ClOSi (±0.008 eV):

isomer	enthalpy above the lowest of these (eV)
C=C(Cl)CO/C=C\[SiH3]	0.056
C=C(Cl)CO/C=C/[SiH3]	0.000